Bond strengths (computed, gas phase, 298.15 K, some bonds left out, ±0.7 kcal/mol)

O=S(=O)(NB(O)O)C1CC(B(O)O)CC1C(F)F:

bond: radicals formed; bond dissociation enthalpy (kcal/mol)
N-S: O=[S](=O)C1CC(B(O)O)CC1C(F)F + [NH]B(O)O; 91.3
B-N: [NH]S(=O)(=O)C1CC(B(O)O)CC1C(F)F + O[B]O; 134.9
B-O: O=S(=O)(N[B]O)C1CC(B(O)O)CC1C(F)F + [OH]; 150.3
C-S: O=[S](=O)NB(O)O + OB(O)C1C[CH]C(C(F)F)C1; 75.6
C-B: O=S(=O)(NB(O)O)C1C[CH]CC1C(F)F + O[B]O; 99.5
B-O: O=S(=O)(NB(O)O)C1CC([B]O)CC1C(F)F + [OH]; 150.1
C-C: O=S(=O)(NB(O)O)C1[CH]CC(B(O)O)C1 + F[CH]F; 92.1
C-F: O=S(=O)(NB(O)O)C1CC(B(O)O)CC1[CH]F + [F]; 121.3
N-H: O=S(=O)([N]B(O)O)C1CC(B(O)O)CC1C(F)F + [H]; 117.3
O-H: [O]B(O)NS(=O)(=O)C1CC(B(O)O)CC1C(F)F + [H]; 121.1
C-H: O=S(=O)(NB(O)O)[C]1CC(B(O)O)CC1C(F)F + [H]; 97.0
C-H: O=S(=O)(NB(O)O)C1[CH]C(B(O)O)CC1C(F)F + [H]; 96.9
C-H: O=S(=O)(NB(O)O)C1C[C](B(O)O)CC1C(F)F + [H]; 89.8
O-H: [O]B(O)C1CC(C(F)F)C(S(=O)(=O)NB(O)O)C1 + [H]; 115.1
C-H: O=S(=O)(NB(O)O)C1CC(B(O)O)[CH]C1C(F)F + [H]; 98.5
C-H: O=S(=O)(NB(O)O)C1CC(B(O)O)C[C]1C(F)F + [H]; 96.9
C-H: O=S(=O)(NB(O)O)C1CC(B(O)O)CC1[C](F)F + [H]; 102.3

O=S(=O)(NC(=NO)c1cc2cnsc2cc1S)c1cncnn1:

N-S: O=[S](=O)c1cncnn1 + [NH]C(=NO)c1cc2cnsc2cc1S; 65.4
C-N: [NH]S(=O)(=O)c1cncnn1 + ON=[C]c1cc2cnsc2cc1S; 99.6
N-O: [N]=C(NS(=O)(=O)c1cncnn1)c1cc2cnsc2cc1S + [OH]; 66.7
C-C: O=S(=O)(N[C]=NO)c1cncnn1 + Sc1[c]cc2cnsc2c1; 116.6
C-S: O=S(=O)(NC(=NO)c1[c]cc2sncc2c1)c1cncnn1 + [SH]; 90.1
C-S: O=[S](=O)NC(=NO)c1cc2cnsc2cc1S + [c]1cncnn1; 79.6
N-H: O=S(=O)([N]C(=NO)c1cc2cnsc2cc1S)c1cncnn1 + [H]; 96.4
O-H: [O]N=C(NS(=O)(=O)c1cncnn1)c1cc2cnsc2cc1S + [H]; 90.4
C-H: O=S(=O)(NC(=NO)c1[c]c2cnsc2cc1S)c1cncnn1 + [H]; 114.2
C-H: O=S(=O)(NC(=NO)c1cc2[c]nsc2cc1S)c1cncnn1 + [H]; 110.4
C-H: O=S(=O)(NC(=NO)c1cc2cnsc2[c]c1S)c1cncnn1 + [H]; 114.5
S-H: O=S(=O)(NC(=NO)c1cc2cnsc2cc1[S])c1cncnn1 + [H]; 83.1
C-H: O=S(=O)(NC(=NO)c1cc2cnsc2cc1S)c1[c]ncnn1 + [H]; 108.3
C-H: O=S(=O)(NC(=NO)c1cc2cnsc2cc1S)c1cn[c]nn1 + [H]; 111.1

O=S(=O)(NC(F)(F)F)c1cscn1:

C-N: [NH]S(=O)(=O)c1cscn1 + F[C](F)F; 98.8
C-F: O=S(=O)(N[C](F)F)c1cscn1 + [F]; 125.9
C-S: O=[S](=O)NC(F)(F)F + [c]1cscn1; 87.2
N-H: O=S(=O)([N]C(F)(F)F)c1cscn1 + [H]; 111.5
C-H: O=S(=O)(NC(F)(F)F)c1[c]scn1 + [H]; 121.5
C-H: O=S(=O)(NC(F)(F)F)c1cs[c]n1 + [H]; 113.1